**Bonds broken and formed (calculated, gas phase, 298.15 K, bond dissociation enthalpies in kcal/mol, machine-learned potential, ±0.5 kcal/mol)**

NC(=S)CCCO + hydrogen bromide (Br) → OCBr + CCC(N)=S; broken C-C in NC(=S)CCCO 88.9, Br-H in hydrogen bromide (Br) 87.2; formed C-Br in OCBr 68.7, C-H in CCC(N)=S 101.4; ΔH 176.1 - 170.1 = 6.0 kcal/mol

CCC(C)(C)CBr + water (O) → CC(C)(O)CBr + ethane (CC); broken C-C in CCC(C)(C)CBr 81.4, O-H in water (O) 118.6; formed C-O in CC(C)(O)CBr 92.4, C-H in ethane (CC) 101.0; ΔH 200.0 - 193.4 = 6.6 kcal/mol

CCc1cc(C=O)no1 + hydrogen sulfide (S) → O=Cc1cc(S)on1 + ethane (CC); broken C-C in CCc1cc(C=O)no1 112.8, S-H in hydrogen sulfide (S) 90.9; formed C-S in O=Cc1cc(S)on1 93.8, C-H in ethane (CC) 101.0; ΔH 203.7 - 194.8 = 8.9 kcal/mol

c1cnncn1 + bromine (BrBr) → Brc1cnncn1 + hydrogen bromide (Br); broken C-H in c1cnncn1 105.3, Br-Br in bromine (BrBr) 46.0; formed C-Br in Brc1cnncn1 74.8, H-Br in hydrogen bromide (Br) 87.2; ΔH 151.3 - 162.0 = -10.7 kcal/mol